# Effects of one substituent, calculated (gas phase, 298.15 K, ±0.5 kcal/mol)

## Bond dissociation enthalpy

substituent	molecule	product	bond dissociation enthalpy (kcal/mol)
methylsulfinyl	CS(=O)C[SiH2]CN	CS(=O)C[SiH]CN + [H]	92.3
formyl	NC[SiH2]CC=O	NC[SiH]CC=O + [H]	92.7
4-methylphenyl	Cc1ccc(C[SiH2]CN)cc1	Cc1ccc(C[SiH]CN)cc1 + [H]	92.7
phenyl	NC[SiH2]Cc1ccccc1	NC[SiH]Cc1ccccc1 + [H]	92.8
4-nitrophenyl	NC[SiH2]Cc1ccc([N+](=O)[O-])cc1	NC[SiH]Cc1ccc([N+](=O)[O-])cc1 + [H]	92.8
H	C[SiH2]CN	C[SiH]CN + [H]	93.6

substituent	molecule	product	bond dissociation enthalpy (kcal/mol)
amino	CC(=O)CCN(C=O)CN	CC(=O)CCN([C]=O)CN + [H]	94.2
bromo	CC(=O)CCN(C=O)CBr	CC(=O)CCN([C]=O)CBr + [H]	94.3
H	CC(=O)CCN(C)C=O	CC(=O)CCN(C)[C]=O + [H]	94.6
propynyl	CC#CCN(C=O)CCC(C)=O	CC#CCN([C]=O)CCC(C)=O + [H]	94.6
trimethylsilyl	CC(=O)CCN(C=O)C[Si](C)(C)C	CC(=O)CCN([C]=O)C[Si](C)(C)C + [H]	94.6
phenoxy	CC(=O)CCN(C=O)COc1ccccc1	CC(=O)CCN([C]=O)COc1ccccc1 + [H]	95.0
fluoro	CC(=O)CCN(C=O)CF	CC(=O)CCN([C]=O)CF + [H]	95.0
hydroxy	CC(=O)CCN(C=O)CO	CC(=O)CCN([C]=O)CO + [H]	95.3

## Deprotonation enthalpy

substituent	molecule	product	deprotonation enthalpy (kcal/mol)
nitro	NC(=O)CC(O)C[N+](=O)[O-]	NC(=O)[CH-]C(O)C[N+](=O)[O-]	354.5
methylsulfonyl	CS(=O)(=O)CC(O)CC(N)=O	CS(=O)(=O)CC(O)[CH-]C(N)=O	354.7
cyano	N#CCC(O)CC(N)=O	N#CCC(O)[CH-]C(N)=O	356.7
azido	[N-]=[N+]=NCC(O)CC(N)=O	[N-]=[N+]=NCC(O)[CH-]C(N)=O	357.7
trifluoromethyl	NC(=O)CC(O)CC(F)(F)F	NC(=O)[CH-]C(O)CC(F)(F)F	359.6
fluoro	NC(=O)CC(O)CF	NC(=O)[CH-]C(O)CF	361.7
acetoxy	CC(=O)OCC(O)CC(N)=O	CC(=O)OCC(O)[CH-]C(N)=O	362.7
methoxycarbonyl	COC(=O)CC(O)CC(N)=O	COC(=O)CC(O)[CH-]C(N)=O	364.1